Distorted molecules: calculated positions (pm) and forces (nN, ±0.014); atoms in the order of the SMILES, hydrogens last

CC#C/C=N\O:

Energy above the relaxed shape: 481 zJ

C1: at (130.3, -180.6, -33.8); force (13.360, -11.624, -8.580)
C2: at (55.3, -79.7, -45.3); force (-12.731, 18.710, -1.461)
C3: at (-10.0, 26.9, -60.7); force (1.598, -3.837, 4.748)
C4: at (-87.8, 149.0, -37.3); force (4.597, -3.051, -12.295)
N5: at (-160.6, 213.1, 35.7); force (-0.568, -1.860, 8.668)
O6: at (-131.9, 125.6, 160.5); force (-4.669, 5.088, 3.311)
H7: at (135.6, -234.6, 50.5); force (0.370, -2.244, 5.410)
H8: at (107.0, -260.0, -113.1); force (-0.031, 1.246, 1.278)
H9: at (243.6, -154.8, -75.4); force (-3.826, -0.845, 2.268)
H10: at (-89.5, 194.8, -133.4); force (-0.119, 1.298, -1.855)
H11: at (-183.3, 186.1, 224.4); force (2.018, -2.879, -1.491)

N#C/C=C\C(=O)OCc1ccccc1:

Energy above the relaxed shape: 83 zJ

N1: at (-37.7, -277.5, -216.2); force (-0.050, 0.428, -1.237)
C2: at (-34.6, -306.5, -104.8); force (0.305, -1.246, 2.791)
C3: at (-25.3, -356.5, 32.5); force (-2.213, 6.374, 0.848)
C4: at (-54.1, -277.6, 143.4); force (1.479, -3.755, -3.937)
C5: at (-88.8, -137.4, 140.9); force (-0.650, 2.993, 3.729)
O6: at (-76.8, -68.0, 242.1); force (0.170, -1.365, -2.077)
O7: at (-142.3, -93.5, 28.7); force (0.468, -2.834, -1.029)
C8: at (-162.6, 42.6, 15.0); force (-2.642, 4.092, 3.154)
C9: at (-37.5, 116.9, -16.3); force (0.249, -0.963, -1.896)
C10: at (24.9, 89.8, -138.7); force (1.885, 2.109, 0.078)
C11: at (143.9, 158.6, -173.2); force (-2.054, -2.260, -0.457)
C12: at (198.9, 248.1, -85.5); force (2.885, 0.925, -1.377)
C13: at (138.5, 271.0, 34.1); force (0.768, 2.342, 4.290)
C14: at (21.0, 206.7, 70.2); force (-0.143, 0.418, 0.688)
H15: at (1.7, -455.2, 42.6); force (0.967, -3.164, 0.431)
H16: at (-41.9, -321.7, 240.1); force (0.000, -0.040, 0.569)
H17: at (-207.9, 87.1, 111.1); force (1.084, -1.298, -1.922)
H18: at (-240.9, 53.8, -59.8); force (0.467, -0.109, -0.432)
H19: at (-16.6, 22.2, -209.8); force (-0.526, -0.832, -0.367)
H20: at (192.4, 134.3, -266.2); force (0.043, 0.147, -0.238)
H21: at (295.2, 296.6, -111.6); force (-1.335, -0.451, 0.464)
H22: at (187.7, 339.1, 110.9); force (-1.216, -1.412, -1.958)
H23: at (-24.1, 226.2, 166.9); force (0.059, -0.099, -0.117)

FC(F)(F)C=C=Cc1ccco1:

Energy above the relaxed shape: 240 zJ

F1: at (-185.8, 162.1, 304.1); force (0.876, -3.467, -0.977)
C2: at (-189.8, 29.0, 260.5); force (-8.137, 3.033, 1.335)
F3: at (-279.8, 31.7, 154.8); force (2.870, -0.456, 1.943)
F4: at (-260.6, -38.2, 362.4); force (2.534, 1.392, -2.375)
C5: at (-61.1, -30.6, 233.9); force (0.067, 2.415, 6.603)
C6: at (-22.2, -71.4, 122.8); force (2.341, -5.786, -10.748)
C7: at (5.5, -127.1, -1.6); force (1.326, 12.309, 7.149)
C8: at (65.9, -40.9, -100.0); force (0.448, -1.763, -5.034)
C9: at (103.4, -76.2, -236.3); force (-1.835, 0.921, 7.849)
C10: at (154.2, 44.0, -282.3); force (3.693, -0.240, -8.699)
C11: at (148.5, 141.3, -193.2); force (-2.570, -2.062, 3.484)
O12: at (87.1, 91.1, -78.0); force (0.705, -0.684, -0.432)
H13: at (1.6, -26.8, 323.4); force (0.077, -0.324, -0.356)
H14: at (-19.2, -218.4, -23.8); force (-1.899, -7.903, -1.751)
H15: at (97.2, -177.6, -269.0); force (0.220, -0.099, -1.012)
H16: at (201.4, 56.1, -387.2); force (-1.534, -0.080, 3.154)
H17: at (160.8, 243.5, -192.9); force (0.817, 2.797, -0.133)

C=C(O)/C=C\c1ccccc1:

Energy above the relaxed shape: 73 zJ

C1: at (-36.8, 308.9, 204.1); force (-3.508, 3.230, 2.326)
C2: at (-20.6, 191.2, 149.7); force (0.995, -2.788, -1.911)
O3: at (-125.7, 98.9, 147.3); force (0.875, 4.478, 1.704)
C4: at (113.9, 159.3, 90.3); force (-1.592, 0.073, 1.520)
C5: at (148.5, 52.4, 17.9); force (0.275, -0.729, -1.029)
C6: at (62.3, -51.4, -44.7); force (0.972, -0.724, 1.270)
C7: at (-52.5, -21.4, -114.0); force (-0.790, 4.860, -0.465)
C8: at (-129.7, -116.8, -171.2); force (-3.436, -2.552, -2.570)
C9: at (-95.3, -253.6, -163.2); force (-1.238, 3.200, -0.592)
C10: at (18.4, -284.3, -94.4); force (-0.040, -1.932, -0.266)
C11: at (94.2, -187.8, -37.0); force (3.399, 2.074, 2.029)
H12: at (41.2, 382.7, 208.7); force (0.303, -0.156, -0.150)
H13: at (-137.0, 339.3, 246.4); force (2.078, -0.764, -0.786)
H14: at (-92.7, 24.6, 104.1); force (0.921, -3.392, -1.744)
H15: at (192.9, 228.3, 123.0); force (-0.702, -0.526, -0.383)
H16: at (253.9, 42.0, -4.4); force (0.126, -0.091, -0.021)
H17: at (-82.0, 85.9, -128.2); force (0.564, -1.810, 0.409)
H18: at (-222.1, -87.4, -229.4); force (1.983, -0.545, 1.278)
H19: at (-155.5, -324.5, -214.7); force (-0.420, -0.936, -0.190)
H20: at (50.6, -385.3, -86.3); force (0.254, -1.076, 0.070)
H21: at (187.2, -214.9, 16.1); force (-1.018, 0.103, -0.497)